## Acidities of CS(=O)c1cnco1 (computed, gas phase, 298.15 K, ±1.9 kJ/mol)

ion formed	atom	deprotonation enthalpy (kJ/mol)
[CH2-]S(=O)c1cnco1	C	1523